Geometry (computed, gas phase, Å, at the energy minimum)

20
C7H11NS
C -1.22 0.54 0.41
C -0.64 -1.85 0.45
C 1.38 0.94 -0.60
S -0.24 1.73 -0.57
H -0.86 0.53 1.44
H -0.66 -2.85 0.04
H -0.14 -1.70 1.40
H 2.36 2.36 0.70
N 1.41 0.24 2.82
H -1.52 -0.35 -2.25
H 1.25 -0.14 -0.69
H -1.90 -2.03 -1.83
H -3.01 -0.72 -1.39
H 1.86 1.29 -1.51
H 3.29 0.88 0.41
C 1.80 0.71 1.84
C -1.25 -0.83 -0.18
C 2.28 1.28 0.59
H -2.22 0.99 0.40
C -1.96 -1.00 -1.49
SMILES: C=C(C)CSCCC#N

21
C9H11N
H -1.70 -1.37 -0.50
C -0.11 0.67 1.82
C 0.55 1.58 0.80
H -1.73 -0.77 1.92
H 1.44 1.47 -1.18
C 1.01 0.80 -0.43
H -2.05 0.61 0.88
H 1.78 0.08 -0.16
C 0.58 -1.29 -3.24
C -1.28 -0.09 1.20
H -0.15 2.36 0.49
N 0.82 -2.79 0.71
C 0.23 -0.68 -2.27
H 0.62 -0.05 2.20
C -0.83 -0.89 -0.03
H 1.41 2.09 1.25
C 0.09 -1.96 0.36
H -0.93 0.78 -1.34
H 0.89 -1.84 -4.10
H -0.47 1.25 2.67
C -0.17 0.05 -1.06
SMILES: C#C[C@@H]1CCCC[C@@H]1C#N

25
C7H16N2
H 0.46 -1.59 -1.10
H -0.83 -0.30 3.57
H 0.87 -0.35 3.09
N -0.55 -0.49 1.52
H -0.94 1.80 -1.46
N 0.59 0.38 -1.81
C -0.60 -1.94 1.58
H 0.68 2.48 -1.68
H -0.99 -2.35 0.64
H -0.47 1.92 0.82
H 1.28 1.94 0.58
C 0.35 1.48 0.26
H -1.06 -0.68 -1.00
H 0.60 0.97 -3.81
H 0.53 -0.78 -3.54
C 0.13 1.65 -1.25
C 0.38 -0.05 0.48
C -0.13 0.02 2.81
H -0.92 0.22 -3.29
H -0.10 1.10 2.80
C 0.17 0.19 -3.18
C 0.03 -0.61 -0.90
H -1.27 -2.24 2.38
H 1.40 -0.37 0.73
H 0.39 -2.39 1.77
SMILES: CN1CC[C@@H](N(C)C)C1

23
C6H11BO4S
H 0.73 2.24 -0.72
H -0.52 2.47 2.87
H -1.39 2.00 1.37
C -0.47 2.40 1.78
H 2.74 0.37 -0.44
C -0.60 0.51 -0.74
O -1.68 1.06 -0.74
B -1.24 -1.93 -0.27
H 1.96 0.59 -2.00
H -0.60 -1.03 -2.17
H 1.38 -1.55 0.08
H -2.52 -3.37 -0.37
C 0.71 1.20 -0.37
S 0.89 1.29 1.43
C -0.33 -0.93 -1.11
O -2.02 -2.81 -0.97
C 1.79 0.30 -0.97
H -0.67 -1.30 1.49
H -0.24 3.38 1.36
C 1.19 -1.12 -0.90
O 0.51 -0.04 1.99
O -1.25 -1.96 1.08
H 1.62 -1.77 -1.65
SMILES: C[S@@](=O)[C@H]1CC[C@@H](B(O)O)C1=O

38
C12H17F2N3O2S2
C 0.31 0.31 -0.78
C -3.66 -2.74 -1.62
H -0.73 3.68 1.13
C -0.01 3.36 1.89
H -1.90 -4.06 -1.26
H 0.49 2.27 -1.78
C -2.45 -3.22 -0.87
C 1.10 2.02 0.32
H -0.51 -1.44 0.20
F 0.86 -1.66 -1.96
H -3.94 -3.26 -2.53
H 0.05 2.95 3.99
H -0.91 2.19 -0.68
H -0.33 -0.28 -2.77
S 1.98 -0.35 1.54
C -0.67 3.29 3.25
C -2.39 -1.94 -1.66
C 3.04 -1.54 0.85
F 1.59 0.23 -2.77
H -1.83 -1.97 -2.58
H -1.03 4.27 3.54
N 3.49 -2.60 1.62
H 1.85 2.81 0.23
H -2.47 -3.13 0.21
H -1.51 2.60 3.23
C -0.78 -0.40 0.00
H 2.48 0.60 -0.59
S -2.41 -0.39 -0.79
H -4.48 -2.34 -1.04
H -0.90 0.10 0.96
N 3.54 -1.58 -0.35
C 0.11 1.84 -0.86
C 0.54 -0.35 -2.12
C 1.61 0.59 0.05
O 0.48 2.06 1.57
H 0.82 4.07 1.89
N 4.25 -3.29 0.90
O 4.32 -2.70 -0.35
SMILES: CCO[C@@H]1C[C@@](CSC2CC2)(C(F)F)[C@@H]1Sc1nnon1

38
C12H17F2N3O2S2
C 0.67 -0.90 -0.01
C -0.17 0.51 -3.87
H -0.96 1.88 2.87
C 1.74 -1.89 0.39
H 0.33 -1.05 -5.36
C 1.28 0.52 -0.22
C 0.72 -0.18 -4.86
C 1.01 -0.31 -3.39
C -0.21 2.58 2.51
H 2.35 0.58 -0.42
H 1.86 0.24 -3.02
H -0.96 -0.74 -1.40
F 1.17 -3.06 0.81
C -1.67 -2.14 2.42
H -1.61 4.01 1.75
H -1.10 4.30 3.42
S -0.34 -1.10 2.77
H 0.65 2.53 3.19
N -2.28 -2.29 1.28
H 1.40 0.42 -5.44
O 0.21 2.20 1.20
F 2.48 -1.42 1.43
C 0.80 0.94 1.17
H 1.58 0.84 1.93
O -3.26 -3.20 1.54
H -0.01 4.67 2.08
C -0.77 3.98 2.43
H -1.15 0.09 -3.71
H -1.13 0.01 0.82
H -0.67 -2.37 -0.82
H 2.41 -2.12 -0.43
C -0.18 -1.46 -1.14
N -3.18 -3.57 2.88
H 0.73 1.07 -0.98
C -0.14 -0.29 1.18
N -2.23 -2.94 3.41
S 0.71 -1.90 -2.66
H -0.09 1.58 -3.77
SMILES: CCO[C@@H]1C[C@@](CSC2CC2)(C(F)F)[C@H]1Sc1nnon1